Reaction energies, calculated (gas phase, 298.15 K, ±3 kJ/mol):

reaction,type,ΔH (kJ/mol),Gibbs energy of reaction (kJ/mol)
CS(=O)(=O)CS(=O)(=O)NCF + chlorine (ClCl) ⇌ O=S(=O)(CCl)CS(=O)(=O)NCF + hydrogen chloride (Cl),chlorination of a saturated carbon,-94.2,-91.1
CS(=O)(=O)CS(=O)(=O)NCF + chlorine (ClCl) ⇌ CS(=O)(=O)C(Cl)S(=O)(=O)NCF + hydrogen chloride (Cl),chlorination of a saturated carbon,-87.4,-84.7
CS(=O)(=O)CS(=O)(=O)NC[N+](=O)[O-] + chlorine (ClCl) ⇌ CS(=O)(=O)C(Cl)S(=O)(=O)NC[N+](=O)[O-] + hydrogen chloride (Cl),chlorination of a saturated carbon,-87.0,-84.4
CS(=O)(=O)CS(=O)(=O)NC[N+](=O)[O-] + chlorine (ClCl) ⇌ O=[N+]([O-])CNS(=O)(=O)CS(=O)(=O)CCl + hydrogen chloride (Cl),chlorination of a saturated carbon,-82.9,-80.4
CS(=O)(=O)CS(=O)(=O)NC[N+](=O)[O-] + 3 hydrogen ([H][H]) ⇌ CS(=O)(=O)CS(=O)(=O)NCN + 2 water (O),reduction of the nitro group with hydrogen,-453.5,-440.5
CS(=O)(=O)NCC(F)(F)F + chlorine (ClCl) ⇌ CS(=O)(=O)NC(Cl)C(F)(F)F + hydrogen chloride (Cl),chlorination of a saturated carbon,-108.4,-104.4
CS(=O)(=O)NCC(F)(F)F + chlorine (ClCl) ⇌ O=S(=O)(CCl)NCC(F)(F)F + hydrogen chloride (Cl),chlorination of a saturated carbon,-96.2,-91.8
CS(=O)(=O)NCC(F)(F)F + methane (C) ⇌ CC(F)(F)F + CNS(C)(=O)=O,exchange of groups with methane,2.2,-5.0
CS(=O)(=O)NCC(F)(F)F + methane (C) ⇌ CCNS(C)(=O)=O + fluoroform (FC(F)F),exchange of groups with methane,27.9,20.7